Computed conformers (isolated molecules, atoms numbered as in the SMILES, hydrogens last, machine-learned potential, ±0.1 kcal/mol)

COc1ccc(/C=C(/C)c2ccc(F)cc2)cc1

conformer	shape	energy above the lowest (kcal/mol)
1	C1-O2-C3-C4 180°; C5-C6-C7-C8 144°; C7-C8-C10-C11 -53°	0.00
2	C1-O2-C3-C4 -179°; C5-C6-C7-C8 143°; C7-C8-C10-C11 132°	0.03
3	C1-O2-C3-C4 -180°; C5-C6-C7-C8 36°; C7-C8-C10-C11 54°	0.05

COc1ccc(/C=C(\C)c2ccc(F)cc2)cc1

conformer	shape	energy above the lowest (kcal/mol)
1	C1-O2-C3-C4 -178°; C5-C6-C7-C8 -142°; C7-C8-C10-C11 148°	0.00
2	C1-O2-C3-C4 -1°; C5-C6-C7-C8 144°; C7-C8-C10-C11 33°	0.03
3	C1-O2-C3-C4 1°; C5-C6-C7-C8 -42°; C7-C8-C10-C11 137°	0.13
4	C1-O2-C3-C4 0°; C5-C6-C7-C8 141°; C7-C8-C10-C11 -40°	0.13